Reaction thermochemistry (calculated, gas phase, 298.15 K, from a machine-learned potential, ±0.03 eV)

{"reaction": "C=C(Br)C1CC(Cl)N1C(S)NC = C=C(Br)C1C=CN1C(S)NC + hydrogen chloride, Cl", "reaction_enthalpy_ev": 1.062, "gibbs_energy_of_reaction_ev": 0.580}
{"reaction": "C=C(Br)CP(C)c1nnsn1 + methane, C = C=CBr + CCP(C)c1nnsn1", "reaction_enthalpy_ev": 0.346, "gibbs_energy_of_reaction_ev": 0.206}
{"reaction": "C=C(C#N)c1cncc2nc(CO)ccc12 + water, O = CC(O)(C#N)c1cncc2nc(CO)ccc12", "reaction_enthalpy_ev": -0.285, "gibbs_energy_of_reaction_ev": 0.220}
{"reaction": "C=C(C(=O)Nc1ccno1)c1cccc(Cl)c1 + water, O = C=C(C(=O)O)c1cccc(Cl)c1 + Nc1ccno1", "reaction_enthalpy_ev": 0.125, "gibbs_energy_of_reaction_ev": 0.037}
{"reaction": "C=C(C(C)=O)C1CCC1 + hydrogen chloride, Cl = CC(=O)C(CCl)C1CCC1", "reaction_enthalpy_ev": -0.586, "gibbs_energy_of_reaction_ev": -0.145}
{"reaction": "C=C(C(C)=O)c1cocc1OCC(Cn1cnnn1)OC(F)(F)F + hydrogen chloride, Cl = CC(=O)C(C)(Cl)c1cocc1OCC(Cn1cnnn1)OC(F)(F)F", "reaction_enthalpy_ev": -0.567, "gibbs_energy_of_reaction_ev": -0.050}